Distorted molecules, computed positions (bohr) and forces (hartree/bohr, ±0.00018). Atoms in the order of the SMILES, hydrogens last

**CC#C[C@@H](O)/C=C/c1ccc(C#N)cc1**

Energy above the relaxed shape: 0.0638 hartree

atom,x (bohr),y (bohr),z (bohr),Fx (hartree/bohr),Fy (hartree/bohr),Fz (hartree/bohr)
C1,-1.089,3.142,8.681,-0.1232,-0.0224,-0.0496
C2,-2.024,3.573,5.873,0.0322,-0.0102,0.0547
C3,-2.480,3.778,3.653,0.0087,0.0029,0.0309
C4,-3.135,4.376,1.134,-0.0099,-0.0396,-0.0480
O5,-2.463,6.795,0.346,-0.0360,0.0051,-0.0059
C6,-2.057,2.356,-0.778,-0.0173,0.0350,-0.0220
C7,-0.556,0.455,-0.164,-0.0151,0.0114,0.0625
C8,0.517,-1.372,-1.718,0.0194,-0.0230,-0.0673
C9,2.329,-3.059,-0.951,-0.0058,0.0041,0.0902
C10,3.317,-4.942,-2.369,0.0399,-0.0090,-0.0219
C11,2.946,-4.963,-4.944,-0.0579,0.0255,-0.0089
C12,3.982,-6.776,-6.554,0.0721,-0.1124,-0.0911
N13,4.971,-8.409,-7.926,-0.0590,0.0969,0.0799
C14,1.003,-3.284,-5.899,0.0367,-0.0086,0.0275
C15,-0.032,-1.504,-4.335,0.0074,-0.0148,0.0181
H16,-2.548,1.632,9.443,0.0367,0.0249,-0.0123
H17,-1.536,4.771,9.733,0.0031,0.0218,0.0114
H18,0.722,2.557,8.798,0.0566,-0.0181,0.0020
H19,-5.176,4.216,1.026,-0.0052,0.0054,-0.0055
H20,-0.745,6.880,0.628,0.0442,0.0095,0.0047
H21,-2.486,2.725,-2.841,0.0025,0.0004,0.0284
H22,-0.304,0.122,1.885,0.0040,0.0051,-0.0102
H23,2.798,-3.032,1.171,-0.0040,-0.0007,-0.0345
H24,4.813,-6.138,-1.695,-0.0015,-0.0053,0.0100
H25,0.542,-3.284,-7.815,-0.0060,-0.0028,-0.0279
H26,-1.342,-0.236,-5.060,-0.0225,0.0187,-0.0152

**C[Si](C)(C)C[C@@H](CO)C(N)=O**

Energy above the relaxed shape: 0.1837 hartree

atom,x (bohr),y (bohr),z (bohr),Fx (hartree/bohr),Fy (hartree/bohr),Fz (hartree/bohr)
C1,0.670,4.548,-0.712,0.1091,-0.0067,-0.0419
Si2,2.307,1.245,-1.556,-0.1192,0.0354,-0.0291
C3,0.745,0.567,-4.737,0.0963,-0.0361,0.0150
C4,5.642,1.286,-1.765,0.0073,0.0445,0.0515
C5,0.838,-0.908,0.790,0.0208,-0.0657,-0.0181
C6,-1.704,-2.231,0.596,-0.0617,0.0998,0.0089
C7,-2.225,-4.383,2.267,-0.1782,0.1509,0.0839
O8,-1.916,-3.718,4.948,0.0165,-0.0052,-0.0197
C9,-3.847,0.028,1.024,0.0067,0.0738,-0.1617
N10,-4.622,0.705,3.166,0.0483,-0.0666,0.0903
O11,-4.553,1.615,-0.901,0.0339,-0.0903,0.0661
H12,-1.249,4.897,-0.955,-0.0314,-0.0040,-0.0001
H13,1.852,5.796,-2.184,-0.0280,-0.0162,0.0303
H14,1.536,4.975,1.089,-0.0090,0.0118,0.0105
H15,1.324,-1.332,-5.438,0.0064,0.0079,0.0017
H16,1.443,1.874,-6.080,0.0072,0.0161,-0.0162
H17,-1.107,0.427,-4.888,-0.0910,0.0067,0.0061
H18,6.076,1.791,0.310,0.0074,0.0021,-0.0314
H19,6.224,2.739,-3.118,0.0065,-0.0067,0.0071
H20,6.381,-0.502,-1.985,0.0207,-0.0370,-0.0147
H21,2.022,-2.642,0.733,0.0110,0.0046,0.0009
H22,1.084,-0.302,2.633,0.0057,0.0204,0.0400
H23,-2.322,-2.413,-1.272,0.0037,-0.0237,-0.0350
H24,-4.491,-4.966,2.159,0.0609,0.0159,-0.0001
H25,-1.326,-5.738,1.785,0.1207,-0.1809,-0.0513
H26,-0.134,-3.319,5.187,-0.0119,-0.0046,-0.0009
H27,-5.770,1.860,3.804,-0.0652,0.0723,-0.0003
H28,-3.813,-0.115,4.653,0.0066,-0.0185,0.0082